**Conformers (calculated, isolated molecules, atoms numbered as in the SMILES, hydrogens last, from a machine-learned potential, ±0.4 kJ/mol)**

O=C(C/C=N/O)C(F)(F)n1ncc(Cl)n1

conformer: shape, ΔE (kJ/mol)
- 1: O1-C2-C3-C4 -8°; C2-C3-C4-N5 124°; C4-N5-O6-H19 179°; O1-C2-C7-F8 -154°; C2-C7-N10-N11 -163°, 0.00
- 2: O1-C2-C3-C4 10°; C2-C3-C4-N5 127°; C4-N5-O6-H19 179°; O1-C2-C7-F8 30°; C2-C7-N10-N11 -17°, 1.21
- 3: O1-C2-C3-C4 119°; C2-C3-C4-N5 109°; C4-N5-O6-H19 -179°; O1-C2-C7-F8 15°; C2-C7-N10-N11 23°, 3.26
- 4: O1-C2-C3-C4 123°; C2-C3-C4-N5 110°; C4-N5-O6-H19 -179°; O1-C2-C7-F8 15°; C2-C7-N10-N11 -164°, 3.35

O=C(C/C=N\O)C(F)(F)n1ncc(Cl)n1

- 1: O1-C2-C3-C4 -14°; C2-C3-C4-N5 178°; C4-N5-O6-H19 180°; O1-C2-C7-F8 -148°; C2-C7-N10-N11 -169°, 0.00
- 2: O1-C2-C3-C4 105°; C2-C3-C4-N5 105°; C4-N5-O6-H19 -180°; O1-C2-C7-F8 12°; C2-C7-N10-N11 34°, 6.69
- 3: O1-C2-C3-C4 115°; C2-C3-C4-N5 100°; C4-N5-O6-H19 -179°; O1-C2-C7-F8 -115°; C2-C7-N10-N11 -27°, 7.09
- 4: O1-C2-C3-C4 -114°; C2-C3-C4-N5 -101°; C4-N5-O6-H19 180°; O1-C2-C7-F8 116°; C2-C7-N10-N11 -162°, 7.50

CC#C/C=C\C(=O)OCCF

- 1: C4-C5-C6-O7 1°; C5-C6-O8-C9 -180°; C6-O8-C9-C10 80°; O8-C9-C10-F11 68°, 0.00
- 2: C4-C5-C6-O7 0°; C5-C6-O8-C9 180°; C6-O8-C9-C10 -81°; O8-C9-C10-F11 -67°, 0.14
- 3: C4-C5-C6-O7 -165°; C5-C6-O8-C9 -178°; C6-O8-C9-C10 -172°; O8-C9-C10-F11 -68°, 0.45
- 4: C4-C5-C6-O7 -2°; C5-C6-O8-C9 179°; C6-O8-C9-C10 179°; O8-C9-C10-F11 70°, 1.20
- 5: C4-C5-C6-O7 -173°; C5-C6-O8-C9 -180°; C6-O8-C9-C10 82°; O8-C9-C10-F11 67°, 2.77

NCc1cccc2cc(S)[nH]c12

- 1: H13-N1-C2-C3 64°; N1-C2-C3-C4 -138°; C8-C9-S10-H21 -107°, 0.00
- 2: H13-N1-C2-C3 -64°; N1-C2-C3-C4 140°; C8-C9-S10-H21 -100°, 0.77
- 3: H13-N1-C2-C3 -60°; N1-C2-C3-C4 100°; C8-C9-S10-H21 101°, 14.95
- 4: H13-N1-C2-C3 175°; N1-C2-C3-C4 69°; C8-C9-S10-H21 -1°, 29.00